One bond to hydrogen stretched or pressed: calculated positions (Å) and forces (kJ/mol/Å, ±0.9); atoms in the order of the SMILES, hydrogens last

molecule    bond    relaxed length (Å)  length (Å)  force on H, away from its neighbour (kJ/mol/Å)  energy above the relaxed shape (kJ/mol)
FCN1C=CCC1  C6–H13  1.088               1.196       -253.4                                          15.3

FCN1C=CCC1

atom x y z Fx Fy Fz
F1 -1.837 -1.460 -1.026 -0.5 0.5 0.2
C2 -0.460 -1.710 -0.878 0.7 -3.8 0.0
N3 0.236 -0.626 -0.323 -0.5 0.1 0.0
C4 0.356 0.563 -1.068 -0.2 -1.9 0.0
C5 0.464 1.643 -0.293 -3.3 9.2 3.6
C6 0.435 1.213 1.154 -132.8 132.9 128.3
C7 -0.121 -0.214 1.046 -6.3 4.5 3.2
H8 -0.080 -1.930 -1.874 -0.3 0.9 1.3
H9 -0.380 -2.579 -0.229 0.1 1.7 -1.5
H10 0.395 0.502 -2.145 0.6 0.4 1.6
H11 0.646 2.646 -0.641 -0.1 -2.8 1.7
H12 1.444 1.214 1.574 -6.8 6.1 6.3
H13 -0.250 1.905 1.849 147.2 -146.2 -145.5
H14 -1.209 -0.200 1.148 1.4 -1.2 -0.4
H15 0.300 -0.904 1.773 0.9 -0.3 1.4